A relaxed molecule: calculated positions (Å); atoms in the order of the SMILES, hydrogens last

31
C11H15O4P
O -1.27 2.44 0.60
P -1.23 2.23 -0.84
O -2.31 3.08 -1.63
O -1.45 0.74 -1.31
O 0.06 2.64 -1.63
C 1.23 1.81 -1.61
C 1.82 1.72 -0.24
C 2.30 0.62 0.34
C 2.35 -0.77 -0.21
C 1.71 -1.79 0.75
C 0.22 -1.67 0.82
C -0.60 -2.46 0.00
C -1.98 -2.34 0.04
C -2.58 -1.41 0.89
C -1.78 -0.61 1.70
C -0.39 -0.75 1.67
H -2.83 3.60 -1.01
H -1.73 0.17 -0.58
H 1.92 2.30 -2.29
H 0.97 0.83 -2.01
H 1.86 2.66 0.30
H 2.72 0.73 1.34
H 3.39 -1.05 -0.36
H 1.86 -0.83 -1.18
H 2.14 -1.67 1.74
H 1.97 -2.80 0.41
H -0.14 -3.18 -0.66
H -2.59 -2.96 -0.60
H -3.65 -1.31 0.92
H -2.22 0.13 2.35
H 0.22 -0.11 2.29

Bonds of each atom but hydrogen, with their lengths:
O1: P2 1.46
P2: O1 1.46, O3 1.59, O4 1.58, O5 1.57
O3: P2 1.59, H17 0.96
O4: P2 1.58, H18 0.97
O5: P2 1.57, C6 1.43
C6: O5 1.43, C7 1.49, H19 1.09, H20 1.09
C7: C6 1.49, C8 1.33, H21 1.08
C8: C7 1.33, C9 1.50, H22 1.09
C9: C8 1.50, C10 1.54, H23 1.09, H24 1.09
C10: C9 1.54, C11 1.50, H25 1.09, H26 1.10
C11: C10 1.50, C12 1.40, C16 1.39
C12: C11 1.40, C13 1.39, H27 1.08
C13: C12 1.39, C14 1.40, H28 1.08
C14: C13 1.40, C15 1.39, H29 1.08
C15: C14 1.39, C16 1.40, H30 1.08
C16: C11 1.39, C15 1.40, H31 1.08

Double bonds: O1=P2, C7=C8
Aromatic bonds: C11:C12, C11:C16, C12:C13, C13:C14, C14:C15, C15:C16

SMILES: O=P(O)(O)OC/C=C\CCc1ccccc1